## Calculated heats of reaction (isolated molecules, 298.15 K, ±3 kJ/mol)

reaction,type,heat of reaction (kJ/mol),Gibbs energy of reaction (kJ/mol)
C#CC1CC(N(C)C)OC1=O + chlorine (ClCl) -> C#CC1(Cl)CC(N(C)C)OC1=O + hydrogen chloride (Cl),chlorination of a saturated carbon,-105.6,-104.5
C#CC1CC(N(C)C)OC1=O + methane (C) -> acetylene (C#C) + CC1CC(N(C)C)OC1=O,exchange of groups with methane,12.8,13.1
C#CC1CC(N(C)C)OC1=O + hydrogen ([H][H]) -> C=CC1CC(N(C)C)OC1=O,hydrogenation of the C#C bond to C=C,-179.3,-141.4
C#CC1CC(N(C)C)OC1=O + chlorine (ClCl) -> C#CC1CC(N(C)CCl)OC1=O + hydrogen chloride (Cl),chlorination of a saturated carbon,-129.3,-127.1